Calculated geometry (isolated molecules, Å, at the energy minimum)

CS(=O)(=O)[C@@]1(NCC2CC2)CC[C@@H]2C[C@@H]2C1, C12H21NO2S

37
C12H21NO2S
H -0.03 3.24 1.79
H 1.79 1.59 -0.06
H -0.41 3.68 -0.58
C -0.12 2.67 -0.33
H 1.12 -0.91 1.06
H -2.39 1.02 0.04
H -1.87 -0.26 -1.04
H -3.55 -0.04 1.79
H 0.06 -2.52 -0.49
S -1.58 -1.35 1.60
C 1.99 -1.91 -1.20
H -2.60 -0.06 3.32
H -1.24 1.30 2.33
O -0.68 -1.89 2.58
C -0.65 -0.01 0.73
C -0.34 1.09 1.75
H 0.04 -1.20 -1.65
H 3.74 -0.80 -2.01
H 2.60 -2.36 -0.43
H 1.90 3.38 0.28
C -0.73 1.58 -1.21
N 0.58 -0.58 0.26
C 2.25 -2.35 -2.61
H 0.41 0.71 2.46
H 0.05 1.08 -1.78
C -2.95 -0.64 2.47
H -3.53 -1.50 2.81
C 0.57 -1.60 -0.79
C 0.11 2.40 1.13
H -1.41 2.04 -1.93
H 2.12 -0.13 -2.50
C 2.69 -0.98 -2.15
C 1.28 2.50 0.20
H 3.02 -3.09 -2.77
C -1.51 0.55 -0.40
H 1.41 -2.41 -3.27
O -2.14 -2.23 0.60

Rotational constants (GHz): 0.583, 0.432, 0.300

CS(=O)(=O)[C@@]1(NCC2CC2)CC[C@@H]2C[C@H]2C1, C12H21NO2S

37
C12H21NO2S
C -0.49 1.95 -3.16
H -2.37 2.62 -2.25
H 4.00 0.52 0.41
H -0.46 -0.56 -1.70
C 2.11 0.01 1.58
H 0.10 1.05 -3.24
H 0.56 2.50 -1.29
C 2.08 -0.50 0.17
H 3.98 -1.09 1.27
S -1.72 -1.82 0.47
H 1.03 1.55 2.72
O -1.84 -2.51 -0.78
C 1.06 1.07 1.74
H -0.25 3.91 -2.12
C -0.24 0.24 1.55
H 1.14 1.85 0.98
H -1.12 0.88 1.55
H 1.94 -0.79 2.28
H -0.34 -0.40 2.43
H -0.54 -3.70 1.33
H 0.90 -2.02 -0.93
H -1.02 -2.55 2.63
C -1.71 0.91 -1.07
C -0.29 -0.67 0.29
H -0.75 2.42 -4.10
H 1.11 -2.31 0.80
C 3.40 -0.27 0.85
H -2.24 -3.58 1.86
C -1.31 -3.04 1.70
N -0.52 0.08 -0.92
H -2.56 0.32 -1.42
H -2.00 1.31 -0.11
O -2.84 -1.08 0.98
C -1.47 2.06 -2.03
C 1.00 -1.53 0.04
H 1.89 0.31 -0.52
C -0.20 2.85 -1.98

Rotational constants (GHz): 0.543, 0.464, 0.308

COc1ccc([C@@H]2C(=O)NC(=O)[C@H]2[N+](=O)[O-])cc1, C11H10N2O5

28
C11H10N2O5
C -0.18 -0.09 -0.37
O -3.30 -3.13 1.78
H 1.66 -1.13 -0.70
O 2.08 3.39 -0.30
C 3.49 3.33 -0.46
C 0.02 2.31 -0.16
O 0.02 -2.79 2.70
H -0.49 -2.15 -0.85
H 3.06 0.88 -0.67
C -1.00 -1.34 -0.32
H -1.33 -1.06 1.83
O -0.15 -3.81 0.80
C -2.37 -1.24 -0.99
C -2.75 -2.43 0.98
H -4.22 -2.13 -0.49
H -1.83 1.26 -0.06
C 2.00 0.97 -0.53
H 3.95 2.73 0.32
C -1.34 -1.84 1.08
H 3.75 2.92 -1.44
N -0.41 -2.90 1.57
O -2.65 -0.69 -2.02
H -0.42 3.29 -0.03
C 1.41 2.22 -0.34
C 1.20 -0.17 -0.55
H 3.84 4.35 -0.39
N -3.27 -1.95 -0.21
C -0.76 1.17 -0.18

Rotational constants (GHz): 0.806, 0.239, 0.205

C[C@@H]1C[C@@H]1/C=C/CO, C7H12O

20
C7H12O
C -0.09 0.40 -0.29
H -0.61 -1.79 2.33
H 1.29 2.02 -1.78
H 0.69 -0.05 -0.89
H 0.96 3.42 -0.75
C -0.86 -0.49 0.60
H 1.64 -1.76 0.22
H -1.67 0.00 1.12
H 1.85 -1.16 1.87
H -0.63 -2.26 -0.71
H -2.07 -2.35 0.40
C -1.10 -1.93 0.20
H -0.82 2.54 -2.72
C 1.29 -1.86 1.25
H -1.07 2.20 0.19
O -0.33 3.23 -2.28
H 1.53 -2.87 1.58
C -0.29 1.72 -0.39
C 0.49 2.60 -1.30
C -0.19 -1.62 1.35

Rotational constants (GHz): 5.177, 0.815, 0.758

C=C=CCN, C4H7N

12
C4H7N
H 1.02 -1.55 1.30
C 0.86 -1.13 0.30
C -1.10 1.90 -0.36
C 0.88 0.38 0.40
H -0.51 -1.37 -1.18
N -0.34 -1.73 -0.25
C -0.10 1.15 0.02
H -1.14 -1.47 0.30
H 1.71 -1.45 -0.30
H 1.78 0.83 0.81
H -1.89 2.17 0.33
H -1.16 2.27 -1.37

Rotational constants (GHz): 10.568, 3.286, 2.626